# Conformers (calculated, gas phase, atoms numbered as in the SMILES, hydrogens last, ±0.1 kcal/mol)

## CCN[C@]1(CO[C@H]2CC[C@@H]3OCCNC[C@H]3N2)CNCN[C@@H]1F

{"conformer": "1", "shape": "C1-C2-N3-C4 -175°; C2-N3-C4-C5 83°; N3-C4-C5-O6 -177°; C4-C5-O6-C7 -172°; C5-O6-C7-C8 169°; N3 on C4 axial; C5 on C4 equatorial; F23 on C22 equatorial; O6 on C7 equatorial; O11 on C10 equatorial; C15 on C16 equatorial", "delta_e_kcal_per_mol": 0.00}
{"conformer": "2", "shape": "C1-C2-N3-C4 -179°; C2-N3-C4-C5 59°; N3-C4-C5-O6 172°; C4-C5-O6-C7 -159°; C5-O6-C7-C8 -59°; N3 on C4 axial; C5 on C4 equatorial; F23 on C22 equatorial; O6 on C7 equatorial; O11 on C10 equatorial; C15 on C16 equatorial", "delta_e_kcal_per_mol": 1.60}
{"conformer": "3", "shape": "C1-C2-N3-C4 100°; C2-N3-C4-C5 64°; N3-C4-C5-O6 -77°; C4-C5-O6-C7 159°; C5-O6-C7-C8 70°; N3 on C4 axial; C5 on C4 equatorial; F23 on C22 equatorial; O6 on C7 equatorial; O11 on C10 equatorial; C15 on C16 equatorial", "delta_e_kcal_per_mol": 1.65}
{"conformer": "4", "shape": "C1-C2-N3-C4 177°; C2-N3-C4-C5 53°; N3-C4-C5-O6 -81°; C4-C5-O6-C7 163°; C5-O6-C7-C8 71°; N3 on C4 axial; C5 on C4 equatorial; F23 on C22 equatorial; O6 on C7 equatorial; O11 on C10 equatorial; C15 on C16 equatorial", "delta_e_kcal_per_mol": 2.44}
{"conformer": "5", "shape": "C1-C2-N3-C4 178°; C2-N3-C4-C5 148°; N3-C4-C5-O6 30°; C4-C5-O6-C7 77°; C5-O6-C7-C8 139°; hydrogen bond N17-H···N3 2.18 Å", "delta_e_kcal_per_mol": 4.21}

## CCN[C@]1(CO[C@H]2CC[C@@H]3OCCNC[C@@H]3N2)CNCN[C@@H]1F

{"conformer": "1", "shape": "C1-C2-N3-C4 169°; C2-N3-C4-C5 -50°; N3-C4-C5-O6 -56°; C4-C5-O6-C7 167°; C5-O6-C7-C8 169°", "delta_e_kcal_per_mol": 0.00}
{"conformer": "2", "shape": "C1-C2-N3-C4 -175°; C2-N3-C4-C5 71°; N3-C4-C5-O6 -178°; C4-C5-O6-C7 -175°; C5-O6-C7-C8 176°", "delta_e_kcal_per_mol": 4.39}
{"conformer": "3", "shape": "C1-C2-N3-C4 178°; C2-N3-C4-C5 47°; N3-C4-C5-O6 53°; C4-C5-O6-C7 168°; C5-O6-C7-C8 -73°; N3 on C4 equatorial; C5 on C4 axial; F23 on C22 axial; O6 on C7 equatorial; O11 on C10 equatorial; C15 on C16 axial", "delta_e_kcal_per_mol": 4.54}
{"conformer": "4", "shape": "C1-C2-N3-C4 177°; C2-N3-C4-C5 -46°; N3-C4-C5-O6 -167°; C4-C5-O6-C7 -133°; C5-O6-C7-C8 -66°", "delta_e_kcal_per_mol": 5.89}
{"conformer": "5", "shape": "C1-C2-N3-C4 -174°; C2-N3-C4-C5 70°; N3-C4-C5-O6 178°; C4-C5-O6-C7 114°; C5-O6-C7-C8 78°", "delta_e_kcal_per_mol": 6.53}

## C=C(C)[C@H](F)COc1ccccc1

{"conformer": "1", "shape": "C1-C2-C4-F5 -119°; C2-C4-C6-O7 -62°; C4-C6-O7-C8 -180°; C6-O7-C8-C9 179°", "delta_e_kcal_per_mol": 0.00}
{"conformer": "2", "shape": "C1-C2-C4-F5 17°; C2-C4-C6-O7 -167°; C4-C6-O7-C8 -179°; C6-O7-C8-C9 0°", "delta_e_kcal_per_mol": 0.24}
{"conformer": "3", "shape": "C1-C2-C4-F5 4°; C2-C4-C6-O7 -79°; C4-C6-O7-C8 179°; C6-O7-C8-C9 0°", "delta_e_kcal_per_mol": 0.69}
{"conformer": "4", "shape": "C1-C2-C4-F5 129°; C2-C4-C6-O7 -74°; C4-C6-O7-C8 180°; C6-O7-C8-C9 -179°", "delta_e_kcal_per_mol": 0.77}
{"conformer": "5", "shape": "C1-C2-C4-F5 -140°; C2-C4-C6-O7 56°; C4-C6-O7-C8 175°; C6-O7-C8-C9 -174°", "delta_e_kcal_per_mol": 0.79}

## CC(=O)c1ccc(CO)cc1

{"conformer": "1", "shape": "C1-C2-C4-C5 -3°; C6-C7-C8-O9 -35°; C7-C8-O9-H19 -61°", "delta_e_kcal_per_mol": 0.00}
{"conformer": "2", "shape": "C1-C2-C4-C5 -178°; C6-C7-C8-O9 -177°; C7-C8-O9-H19 180°", "delta_e_kcal_per_mol": 0.50}

## CC(C)(C)c1ccc(C(F)(F)F)cn1

{"conformer": "1", "shape": "C1-C2-C5-C6 0°; C7-C8-C9-F10 -25°", "delta_e_kcal_per_mol": 0.00}
{"conformer": "2", "shape": "C1-C2-C5-C6 180°; C7-C8-C9-F10 24°", "delta_e_kcal_per_mol": 0.88}

## C=CCC(=O)NO

{"conformer": "1", "shape": "C1-C2-C3-C4 -126°; C2-C3-C4-O5 -64°; C3-C4-N6-O7 -171°; C4-N6-O7-H14 -4°; hydrogen bond O7-H···O5 1.95 Å", "delta_e_kcal_per_mol": 0.00}
{"conformer": "2", "shape": "C1-C2-C3-C4 -124°; C2-C3-C4-O5 -58°; C3-C4-N6-O7 172°; C4-N6-O7-H14 5°; hydrogen bond O7-H···O5 1.95 Å", "delta_e_kcal_per_mol": 0.26}
{"conformer": "3", "shape": "C1-C2-C3-C4 119°; C2-C3-C4-O5 100°; C3-C4-N6-O7 169°; C4-N6-O7-H14 5°; hydrogen bond O7-H···O5 1.95 Å", "delta_e_kcal_per_mol": 0.27}
{"conformer": "4", "shape": "C1-C2-C3-C4 5°; C2-C3-C4-O5 -92°; C3-C4-N6-O7 -168°; C4-N6-O7-H14 -7°; hydrogen bond O7-H···O5 1.94 Å", "delta_e_kcal_per_mol": 0.81}
{"conformer": "5", "shape": "C1-C2-C3-C4 115°; C2-C3-C4-O5 -69°; C3-C4-N6-O7 -171°; C4-N6-O7-H14 -5°; hydrogen bond O7-H···O5 1.95 Å", "delta_e_kcal_per_mol": 1.13}